Calculated conformers (gas phase, atoms numbered as in the SMILES, hydrogens last, ±0.004 eV)

C=C(C)CBP(C)C

conformer: shape | relative energy (eV)
1: C1-C2-C4-B5 -87°; C2-C4-B5-P6 118°; C4-B5-P6-C7 -35° | 0.000
2: C1-C2-C4-B5 105°; C2-C4-B5-P6 -132°; C4-B5-P6-C7 -36° | 0.025
3: C1-C2-C4-B5 -100°; C2-C4-B5-P6 -113°; C4-B5-P6-C7 33° | 0.037
4: C1-C2-C4-B5 -90°; C2-C4-B5-P6 -87°; C4-B5-P6-C7 -156° | 0.047

CCN([C@H](N)F)[C@@H](O)c1c(C(F)(F)F)[nH]c(C(=O)OC(C)=O)c1Cl

1: C1-C2-N3-C4 91°; C2-N3-C4-N5 -164°; N3-C4-N5-H31 177°; C2-N3-C7-O8 -56°; N3-C7-O8-H34 -58° | 0.000
2: C1-C2-N3-C4 80°; C2-N3-C4-N5 -150°; N3-C4-N5-H31 -39°; C2-N3-C7-O8 -52°; N3-C7-O8-H34 -57° | 0.044
3: C1-C2-N3-C4 -65°; C2-N3-C4-N5 -158°; N3-C4-N5-H31 -179°; C2-N3-C7-O8 -61°; N3-C7-O8-H34 -59° | 0.124
4: C1-C2-N3-C4 88°; C2-N3-C4-N5 -164°; N3-C4-N5-H31 58°; C2-N3-C7-O8 -55°; N3-C7-O8-H34 -59° | 0.166
5: C1-C2-N3-C4 -150°; C2-N3-C4-N5 -171°; N3-C4-N5-H31 178°; C2-N3-C7-O8 91°; N3-C7-O8-H34 68°; hydrogen bond O8-H···N5 2.19 Å | 0.219

C=CC[SiH2]OCc1ccc([N+](=O)[O-])cc1

1: C1-C2-C3-Si4 -112°; C2-C3-Si4-O5 73°; C3-Si4-O5-C6 -67°; Si4-O5-C6-C7 105°; O5-C6-C7-C8 15° | 0.000
2: C1-C2-C3-Si4 114°; C2-C3-Si4-O5 -64°; C3-Si4-O5-C6 -67°; Si4-O5-C6-C7 95°; O5-C6-C7-C8 52° | 0.019
3: C1-C2-C3-Si4 108°; C2-C3-Si4-O5 -64°; C3-Si4-O5-C6 79°; Si4-O5-C6-C7 163°; O5-C6-C7-C8 -1° | 0.032
4: C1-C2-C3-Si4 105°; C2-C3-Si4-O5 63°; C3-Si4-O5-C6 -107°; Si4-O5-C6-C7 81°; O5-C6-C7-C8 69° | 0.034
5: C1-C2-C3-Si4 99°; C2-C3-Si4-O5 171°; C3-Si4-O5-C6 78°; Si4-O5-C6-C7 -70°; O5-C6-C7-C8 123° | 0.035